Bond dissociation enthalpy by substituent, calculated (isolated molecules, 298.15 K, ±0.5 kcal/mol):

{"substituent": "isopropenyl", "molecule": "C=C(C)CC(CN)CCO", "product": "C=C(C)CC([CH]N)CCO + [H]", "bond_dissociation_enthalpy_kcal_per_mol": 92.0}
{"substituent": "carboxy", "molecule": "NCC(CCO)CC(=O)O", "product": "N[CH]C(CCO)CC(=O)O + [H]", "bond_dissociation_enthalpy_kcal_per_mol": 92.7}
{"substituent": "acetamido", "molecule": "CC(=O)NCC(CN)CCO", "product": "CC(=O)NCC([CH]N)CCO + [H]", "bond_dissociation_enthalpy_kcal_per_mol": 92.9}
{"substituent": "propargyl", "molecule": "C#CCCC(CN)CCO", "product": "C#CCCC([CH]N)CCO + [H]", "bond_dissociation_enthalpy_kcal_per_mol": 93.0}
{"substituent": "H", "molecule": "CC(CN)CCO", "product": "CC([CH]N)CCO + [H]", "bond_dissociation_enthalpy_kcal_per_mol": 93.1}
{"substituent": "mercapto", "molecule": "NCC(CS)CCO", "product": "N[CH]C(CS)CCO + [H]", "bond_dissociation_enthalpy_kcal_per_mol": 93.5}
{"substituent": "methoxycarbonyl", "molecule": "COC(=O)CC(CN)CCO", "product": "COC(=O)CC([CH]N)CCO + [H]", "bond_dissociation_enthalpy_kcal_per_mol": 93.9}

{"substituent": "4-cyanophenyl", "molecule": "CC#CCSCc1ccc(C#N)cc1", "product": "CC#CC[S] + [CH2]c1ccc(C#N)cc1", "bond_dissociation_enthalpy_kcal_per_mol": 64.0}
{"substituent": "4-(trifluoromethyl)phenyl", "molecule": "CC#CCSCc1ccc(C(F)(F)F)cc1", "product": "CC#CC[S] + [CH2]c1ccc(C(F)(F)F)cc1", "bond_dissociation_enthalpy_kcal_per_mol": 64.7}
{"substituent": "hydroxy", "molecule": "CC#CCSCO", "product": "CC#CC[S] + [CH2]O", "bond_dissociation_enthalpy_kcal_per_mol": 73.7}
{"substituent": "methyl", "molecule": "CC#CCSCC", "product": "CC#CC[S] + [CH2]C", "bond_dissociation_enthalpy_kcal_per_mol": 74.8}
{"substituent": "H", "molecule": "CC#CCSC", "product": "CC#CC[S] + [CH3]", "bond_dissociation_enthalpy_kcal_per_mol": 74.9}
{"substituent": "chloromethyl", "molecule": "CC#CCSCCCl", "product": "CC#CC[S] + [CH2]CCl", "bond_dissociation_enthalpy_kcal_per_mol": 75.0}
{"substituent": "methoxymethyl", "molecule": "CC#CCSCCOC", "product": "CC#CC[S] + [CH2]COC", "bond_dissociation_enthalpy_kcal_per_mol": 75.9}
{"substituent": "propargyl", "molecule": "C#CCCSCC#CC", "product": "C#CC[CH2] + CC#CC[S]", "bond_dissociation_enthalpy_kcal_per_mol": 75.9}

{"substituent": "methoxy", "molecule": "COc1cc(C(C)=O)n[nH]1", "product": "COC1=CC(C(C)=O)=N[N]1 + [H]", "bond_dissociation_enthalpy_kcal_per_mol": 97.0}
{"substituent": "acetoxy", "molecule": "CC(=O)Oc1cc(C(C)=O)n[nH]1", "product": "CC(=O)OC1=CC(C(C)=O)=N[N]1 + [H]", "bond_dissociation_enthalpy_kcal_per_mol": 103.8}
{"substituent": "ethynyl", "molecule": "C#Cc1cc(C(C)=O)n[nH]1", "product": "C#CC1=CC(C(C)=O)=N[N]1 + [H]", "bond_dissociation_enthalpy_kcal_per_mol": 106.1}
{"substituent": "ethyl", "molecule": "CCc1cc(C(C)=O)n[nH]1", "product": "CCC1=CC(C(C)=O)=N[N]1 + [H]", "bond_dissociation_enthalpy_kcal_per_mol": 106.3}
{"substituent": "methyl", "molecule": "CC(=O)c1cc(C)[nH]n1", "product": "CC(=O)C1=N[N]C(C)=C1 + [H]", "bond_dissociation_enthalpy_kcal_per_mol": 106.4}
{"substituent": "benzyl", "molecule": "CC(=O)c1cc(Cc2ccccc2)[nH]n1", "product": "CC(=O)C1=N[N]C(Cc2ccccc2)=C1 + [H]", "bond_dissociation_enthalpy_kcal_per_mol": 106.8}
{"substituent": "aminomethyl", "molecule": "CC(=O)c1cc(CN)[nH]n1", "product": "CC(=O)C1=N[N]C(CN)=C1 + [H]", "bond_dissociation_enthalpy_kcal_per_mol": 108.2}
{"substituent": "hydroxymethyl", "molecule": "CC(=O)c1cc(CO)[nH]n1", "product": "CC(=O)C1=N[N]C(CO)=C1 + [H]", "bond_dissociation_enthalpy_kcal_per_mol": 108.2}
{"substituent": "cyano", "molecule": "CC(=O)c1cc(C#N)[nH]n1", "product": "CC(=O)C1=N[N]C(C#N)=C1 + [H]", "bond_dissociation_enthalpy_kcal_per_mol": 109.6}
{"substituent": "H", "molecule": "CC(=O)c1cc[nH]n1", "product": "CC(=O)C1=N[N]C=C1 + [H]", "bond_dissociation_enthalpy_kcal_per_mol": 110.0}
{"substituent": "formyl", "molecule": "CC(=O)c1cc(C=O)[nH]n1", "product": "CC(=O)C1=N[N]C(C=O)=C1 + [H]", "bond_dissociation_enthalpy_kcal_per_mol": 112.6}
{"substituent": "nitro", "molecule": "CC(=O)c1cc([N+](=O)[O-])[nH]n1", "product": "CC(=O)C1=N[N]C([N+](=O)[O-])=C1 + [H]", "bond_dissociation_enthalpy_kcal_per_mol": 113.7}